## Proton affinity by substituent, computed (isolated molecules, 298.15 K, ±0.4 kcal/mol)

{"substituent": "nitrooxy", "molecule": "CC(=O)CO[N+](=O)[O-]", "product": "CC(=[OH+])CO[N+](=O)[O-]", "proton_affinity_kcal_per_mol": 188.2}
{"substituent": "nitro", "molecule": "CC(=O)C[N+](=O)[O-]", "product": "CC(=[OH+])C[N+](=O)[O-]", "proton_affinity_kcal_per_mol": 188.9}
{"substituent": "trifluoromethoxy", "molecule": "CC(=O)COC(F)(F)F", "product": "CC(=[OH+])COC(F)(F)F", "proton_affinity_kcal_per_mol": 189.6}
{"substituent": "cyanomethyl", "molecule": "CC(=O)CCC#N", "product": "CC(=[OH+])CCC#N", "proton_affinity_kcal_per_mol": 191.1}
{"substituent": "difluoromethyl", "molecule": "CC(=O)CC(F)F", "product": "CC(=[OH+])CC(F)F", "proton_affinity_kcal_per_mol": 192.0}
{"substituent": "mercapto", "molecule": "CC(=O)CS", "product": "CC(=[OH+])CS", "proton_affinity_kcal_per_mol": 194.9}
{"substituent": "chloromethyl", "molecule": "CC(=O)CCCl", "product": "CC(=[OH+])CCCl", "proton_affinity_kcal_per_mol": 197.2}
{"substituent": "ethyl", "molecule": "CCCC(C)=O", "product": "CCCC(C)=[OH+]", "proton_affinity_kcal_per_mol": 197.8}
{"substituent": "4-(trifluoromethyl)phenyl", "molecule": "CC(=O)Cc1ccc(C(F)(F)F)cc1", "product": "CC(=[OH+])Cc1ccc(C(F)(F)F)cc1", "proton_affinity_kcal_per_mol": 198.5}
{"substituent": "tert-butyl", "molecule": "CC(=O)CC(C)(C)C", "product": "CC(=[OH+])CC(C)(C)C", "proton_affinity_kcal_per_mol": 199.8}
{"substituent": "silyl", "molecule": "CC(=O)C[SiH3]", "product": "CC(=[OH+])C[SiH3]", "proton_affinity_kcal_per_mol": 200.9}
{"substituent": "methylsulfonyloxy", "molecule": "CC(=O)COS(C)(=O)=O", "product": "CC(=[OH+])COS(C)(=O)=O", "proton_affinity_kcal_per_mol": 201.0}
{"substituent": "methylthio", "molecule": "CSCC(C)=O", "product": "CSCC(C)=[OH+]", "proton_affinity_kcal_per_mol": 201.1}
{"substituent": "2-thienyl", "molecule": "2-(2-oxopropyl)thiophene, CC(=O)Cc1cccs1", "product": "CC(=[OH+])Cc1cccs1", "proton_affinity_kcal_per_mol": 203.1}
{"substituent": "carboxy", "molecule": "CC(=O)CC(=O)O", "product": "CC(=[OH+])CC(=O)O", "proton_affinity_kcal_per_mol": 203.7}
{"substituent": "cyclopropyl", "molecule": "(2-oxopropyl)cyclopropane, CC(=O)CC1CC1", "product": "CC(=[OH+])CC1CC1", "proton_affinity_kcal_per_mol": 203.8}
{"substituent": "4-methylphenyl", "molecule": "CC(=O)Cc1ccc(C)cc1", "product": "CC(=[OH+])Cc1ccc(C)cc1", "proton_affinity_kcal_per_mol": 206.2}
{"substituent": "trimethylsilyl", "molecule": "CC(=O)C[Si](C)(C)C", "product": "CC(=[OH+])C[Si](C)(C)C", "proton_affinity_kcal_per_mol": 209.2}
{"substituent": "2-oxopropyl", "molecule": "CC(=O)CCC(C)=O", "product": "CC(=O)CCC(C)=[OH+]", "proton_affinity_kcal_per_mol": 213.3}
{"substituent": "2-hydroxyethyl", "molecule": "CC(=O)CCCO", "product": "CC(=[OH+])CCCO", "proton_affinity_kcal_per_mol": 214.1}